# Conformers (calculated, isolated molecules, atoms numbered as in the SMILES, hydrogens last, ±0.1 kcal/mol)

## C#CCC(=O)CCC(=O)F

conformer: shape, ΔE (kcal/mol)
1: C2-C3-C4-O5 144°; C3-C4-C6-C7 -163°; C4-C6-C7-C8 67°; C6-C7-C8-O9 7°, 0.00
2: C2-C3-C4-O5 149°; C3-C4-C6-C7 -173°; C4-C6-C7-C8 -179°; C6-C7-C8-O9 0°, 1.13
3: C2-C3-C4-O5 12°; C3-C4-C6-C7 -157°; C4-C6-C7-C8 68°; C6-C7-C8-O9 4°, 1.47

## Cc1nc(C[C@]23CCCC[C@H]2CCc2nocc23)ccc1Cl

1: N3-C4-C5-C6 -93°; C4-C5-C6-C7 174°; C5 on C6 axial; C18 on C6 equatorial; C12 on C11 axial, 0.00
2: N3-C4-C5-C6 -99°; C4-C5-C6-C7 171°; C5 on C6 axial; C18 on C6 equatorial; C12 on C11 axial, 0.01
3: N3-C4-C5-C6 76°; C4-C5-C6-C7 -60°; C5 on C6 axial; C18 on C6 equatorial; C12 on C11 axial, 0.58
4: N3-C4-C5-C6 -100°; C4-C5-C6-C7 -64°; C5 on C6 axial; C18 on C6 equatorial; C12 on C11 axial, 1.68
5: N3-C4-C5-C6 -60°; C4-C5-C6-C7 -32°; C5 on C6 axial; C18 on C6 equatorial; C12 on C11 axial, 2.03

## NC(=O)C(=O)c1ccc(NC(=O)c2cnncn2)cc1

1: H21-N1-C2-O3 5°; N1-C2-C4-O5 11°; C2-C4-C6-C7 11°; C8-C9-N10-C11 -180°; C9-N10-C11-O12 0°; hydrogen bond N10-H···N18 2.16 Å, 0.00
2: H21-N1-C2-O3 -6°; N1-C2-C4-O5 -14°; C2-C4-C6-C7 -14°; C8-C9-N10-C11 -3°; C9-N10-C11-O12 1°; hydrogen bond N10-H···N18 2.15 Å, 0.17

## N[C@H](c1ncncc1O)c1ncnn1/C=C/S(N)(=O)=O

1: H21-N1-C2-C3 81°; N1-C2-C3-N4 -149°; C7-C8-O9-H26 166°; N1-C2-C10-N11 22°; N13-N14-C15-C16 -2°; hydrogen bond O9-H···N1 1.80 Å, 0.00
2: H21-N1-C2-C3 -81°; N1-C2-C3-N4 140°; C7-C8-O9-H26 -163°; N1-C2-C10-N11 -4°; N13-N14-C15-C16 5°; hydrogen bond O9-H···N1 1.86 Å, 0.41
3: H21-N1-C2-C3 -166°; N1-C2-C3-N4 -147°; C7-C8-O9-H26 165°; N1-C2-C10-N11 20°; N13-N14-C15-C16 0°; hydrogen bond O9-H···N1 1.81 Å, 0.42
4: H21-N1-C2-C3 -108°; N1-C2-C3-N4 -15°; C7-C8-O9-H26 -148°; N1-C2-C10-N11 -161°; N13-N14-C15-C16 -6°; hydrogen bond N1-H···N4 2.12 Å; hydrogen bond O9-H···N11 1.81 Å, 1.53
5: H21-N1-C2-C3 -169°; N1-C2-C3-N4 -145°; C7-C8-O9-H26 165°; N1-C2-C10-N11 -104°; N13-N14-C15-C16 4°; hydrogen bond O9-H···N1 1.84 Å, 3.92

## N[C@H](c1ncncc1O)c1ncnn1/C=C\S(N)(=O)=O

1: H21-N1-C2-C3 -162°; N1-C2-C3-N4 -152°; C7-C8-O9-H26 167°; N1-C2-C10-N11 24°; N13-N14-C15-C16 -47°; hydrogen bond O9-H···N1 1.79 Å; hydrogen bond N18-H···N13 2.14 Å, 0.00
2: H21-N1-C2-C3 86°; N1-C2-C3-N4 -156°; C7-C8-O9-H26 171°; N1-C2-C10-N11 -90°; N13-N14-C15-C16 65°; hydrogen bond N1-H···O19 2.20 Å; hydrogen bond O9-H···N1 1.77 Å; hydrogen bond N18-H···N13 2.13 Å, 0.55
3: H21-N1-C2-C3 -168°; N1-C2-C3-N4 -144°; C7-C8-O9-H26 163°; N1-C2-C10-N11 17°; N13-N14-C15-C16 20°; hydrogen bond O9-H···N1 1.83 Å; hydrogen bond N18-H···N13 2.11 Å, 2.34
4: H21-N1-C2-C3 -169°; N1-C2-C3-N4 -143°; C7-C8-O9-H26 163°; N1-C2-C10-N11 17°; N13-N14-C15-C16 13°; hydrogen bond O9-H···N1 1.83 Å; hydrogen bond N18-H···N13 2.26 Å, 3.56
5: H21-N1-C2-C3 -168°; N1-C2-C3-N4 -145°; C7-C8-O9-H26 166°; N1-C2-C10-N11 -103°; N13-N14-C15-C16 -15°; hydrogen bond O9-H···N1 1.86 Å; hydrogen bond N18-H···N13 2.09 Å, 5.28

## CC(=O)Nc1ccc2ncnc(CCc3ccncc3)c2c1

1: C1-C2-N4-C5 -175°; C2-N4-C5-C6 -178°; N11-C12-C13-C14 -84°; C12-C13-C14-C15 -64°; C13-C14-C15-C16 93°, 0.00
2: C1-C2-N4-C5 -179°; C2-N4-C5-C6 -178°; N11-C12-C13-C14 -83°; C12-C13-C14-C15 -62°; C13-C14-C15-C16 -81°, 0.09
3: C1-C2-N4-C5 179°; C2-N4-C5-C6 -25°; N11-C12-C13-C14 -92°; C12-C13-C14-C15 -78°; C13-C14-C15-C16 -76°, 1.00
4: C1-C2-N4-C5 177°; C2-N4-C5-C6 -170°; N11-C12-C13-C14 101°; C12-C13-C14-C15 172°; C13-C14-C15-C16 90°, 1.40
5: C1-C2-N4-C5 -177°; C2-N4-C5-C6 180°; N11-C12-C13-C14 -17°; C12-C13-C14-C15 -71°; C13-C14-C15-C16 -69°, 2.68